Electron affinities of radicals (computed, isolated molecules, 298.15 K, ±2 kJ/mol):

| radical | anion | electron affinity (kJ/mol) |
| --- | --- | --- |
| [NH]CC1CC(=O)N(CN)C1 | [NH-]CC1CC(=O)N(CN)C1 | 118.6 |
| [NH]CN1CC(CN)CC1=O | [NH-]CN1CC(CN)CC1=O | 142.0 |
| [NH]CC1CC(=O)N(C=O)C1 | [NH-]CC1CC(=O)N(C=O)C1 | 145.7 |
| NCC1[CH]C(=O)N(CN)C1 | NCC1[CH-]C(=O)N(CN)C1 | 166.5 |
| NCC1[CH]C(=O)N(CO)C1 | NCC1[CH-]C(=O)N(CO)C1 | 186.4 |
| NCC1[CH]C(=O)N(C=O)C1 | NCC1[CH-]C(=O)N(C=O)C1 | 234.7 |
| NCC1CC(=O)N(C[O])C1 | NCC1CC(=O)N(C[O-])C1 | 240.6 |